Computed geometry (gas phase, Å, at the energy minimum):

**CC(=O)O[C@H]1C=CCC[C@@H]1[C@@H]1CO1, C10H14O3**

27
C10H14O3
C 3.0764 -1.1941 1.5339
C 2.3100 -0.3053 0.6000
O 2.6093 0.8253 0.3128
O 1.2263 -0.9484 0.1234
C 0.3603 -0.2054 -0.7651
C -0.0984 -1.1626 -1.8212
C -1.3532 -1.2038 -2.2709
C -2.4351 -0.2886 -1.7779
C -1.8662 0.8660 -0.9624
C -0.8090 0.3690 0.0206
C -0.3779 1.4667 0.9499
C -0.0991 1.2172 2.3603
O -1.3341 1.8184 1.9545
H 3.9584 -0.6731 1.8879
H 3.3586 -2.1109 1.0212
H 2.4410 -1.4691 2.3737
H 0.9539 0.6010 -1.2001
H 0.6522 -1.8358 -2.2148
H -1.6153 -1.9314 -3.0289
H -3.1405 -0.8641 -1.1706
H -3.0077 0.0911 -2.6256
H -2.6549 1.3788 -0.4125
H -1.4084 1.5983 -1.6343
H -1.2366 -0.4383 0.6236
H 0.1076 2.3190 0.4846
H 0.5743 1.8729 2.8964
H -0.1920 0.2071 2.7416

Rotational constants (GHz): 1.055, 0.693, 0.467

**CC(=O)O[C@H]1C=CCC[C@H]1CO, C9H14O3**

26
C9H14O3
C -0.2899 -3.3510 -1.0051
C 0.1272 -2.4380 0.1098
O 0.6357 -2.7845 1.1432
O -0.1651 -1.1537 -0.1834
C 0.1554 -0.1715 0.8528
C 1.6351 0.0641 0.8978
C 2.1977 1.1850 0.4404
C 1.4292 2.3053 -0.1944
C 0.0273 1.8681 -0.5970
C -0.6319 1.0939 0.5386
C -2.1142 0.8277 0.2899
O -2.4005 0.3233 -1.0018
H -1.3723 -3.4710 -0.9757
H -0.0242 -2.9237 -1.9683
H 0.1799 -4.3188 -0.8720
H -0.1796 -0.6025 1.7968
H 2.2386 -0.7194 1.3342
H 3.2703 1.3059 0.5352
H 1.3753 3.1419 0.5104
H 1.9785 2.6775 -1.0606
H -0.5851 2.7295 -0.8652
H 0.0794 1.2303 -1.4800
H -0.5720 1.7017 1.4493
H -2.5000 0.1550 1.0649
H -2.6607 1.7669 0.3662
H -1.8341 -0.4421 -1.1262

Rotational constants (GHz): 1.229, 0.787, 0.561

**CC(=O)O[C@H]1CCC=C[C@H]1C(F)(F)F, C9H11F3O2**

25
C9H11F3O2
C -3.0361 0.4720 -1.9986
C -2.2814 0.2802 -0.7205
O -2.6613 0.5952 0.3777
O -1.0846 -0.2971 -0.9547
C -0.2432 -0.4872 0.1905
C 0.7898 -1.5274 -0.1882
C 1.6334 -1.8882 1.0279
C 2.0545 -0.6722 1.7950
C 1.5149 0.5362 1.6326
C 0.3821 0.8247 0.6814
C 0.8401 1.7667 -0.4199
F 1.4906 2.8151 0.1047
F -0.1893 2.2704 -1.1142
F 1.6670 1.1947 -1.3007
H -2.4753 1.1491 -2.6400
H -4.0143 0.8862 -1.7828
H -3.1314 -0.4777 -2.5198
H -0.8600 -0.8594 1.0101
H 1.4222 -1.1387 -0.9842
H 0.2736 -2.4057 -0.5735
H 1.0734 -2.5514 1.6941
H 2.5155 -2.4491 0.7169
H 2.8354 -0.7955 2.5353
H 1.8725 1.3696 2.2210
H -0.3881 1.3895 1.2097

Rotational constants (GHz): 0.924, 0.628, 0.467

**CC(=O)O[C@H]1CCC=C[C@@H]1C(F)(F)F, C9H11F3O2**

25
C9H11F3O2
C -3.3861 1.3941 0.6432
C -2.3137 0.3503 0.7114
O -2.3978 -0.7081 1.2783
O -1.2148 0.7536 0.0410
C -0.1029 -0.1559 0.0545
C -0.2505 -1.1594 -1.0720
C 0.9049 -2.1496 -1.0557
C 2.2177 -1.4362 -0.9417
C 2.3312 -0.1702 -0.5409
C 1.1592 0.6795 -0.1176
C 1.5178 1.4245 1.1550
F 0.5433 2.2426 1.5614
F 1.7787 0.5893 2.1672
F 2.6107 2.1799 0.9743
H -4.2517 1.0591 1.2026
H -3.6560 1.5704 -0.3959
H -3.0101 2.3296 1.0513
H -0.0873 -0.6760 1.0126
H -1.2048 -1.6716 -0.9622
H -0.2615 -0.6156 -2.0193
H 0.7931 -2.8471 -0.2209
H 0.8917 -2.7549 -1.9624
H 3.1154 -1.9806 -1.2055
H 3.3053 0.2970 -0.4940
H 0.9681 1.4551 -0.8645

Rotational constants (GHz): 0.859, 0.605, 0.408